Proton affinities (calculated, isolated molecules, 298.15 K, machine-learned potential, ±0.02 eV)

CC(=O)N=COc1ccccc1:

ion formed,atom,proton affinity (eV)
CC(=O)[NH+]=COc1ccccc1,N,9.475
CC(=[OH+])N=COc1ccccc1,O,9.069
CC(=O)N=C[OH+]c1ccccc1,O,7.679

CC(=O)N=C[SiH3]:

ion formed,atom,proton affinity (eV)
CC(=O)[NH+]=C[SiH3],N,9.236
CC(=[OH+])N=C[SiH3],O,8.921

CC(=O)N=Cc1ccc(C(F)(F)F)cc1:

ion formed,atom,proton affinity (eV)
CC(=O)[NH+]=Cc1ccc(C(F)(F)F)cc1,N,9.327
CC(=[OH+])N=Cc1ccc(C(F)(F)F)cc1,O,8.907

CC(=O)N=Cc1ccccc1:

ion formed,atom,proton affinity (eV)
CC(=O)[NH+]=Cc1ccccc1,N,9.610
CC(=[OH+])N=Cc1ccccc1,O,9.148

CC(=O)N=Cc1ccco1:

ion formed,atom,proton affinity (eV)
CC(=O)[NH+]=Cc1ccco1,N,9.781
CC(=[OH+])N=Cc1ccco1,O,9.245

CC(=O)NCC(=O)N=C[Si](C)(C)C:

ion formed,atom,proton affinity (eV)
CC(=O)NCC(=O)[NH+]=C[Si](C)(C)C,N,9.983
CC(=[OH+])NCC(=O)N=C[Si](C)(C)C,O,9.537

CC(=O)NCC(=O)N=Cc1ccc(F)cc1:

ion formed,atom,proton affinity (eV)
CC(=O)NCC(=O)[NH+]=Cc1ccc(F)cc1,N,9.959
CC(=O)NCC(=[OH+])N=Cc1ccc(F)cc1,O,9.529

CC(=O)OCC(=O)N=COC(F)(F)F:

ion formed,atom,proton affinity (eV)
CC(=O)OCC(=O)[NH+]=COC(F)(F)F,N,8.936
CC(=[OH+])OCC(=O)N=COC(F)(F)F,O,8.662
CC(=O)OCC(=[OH+])N=COC(F)(F)F,O,8.631
CC(=O)[OH+]CC(=O)N=COC(F)(F)F,O,7.961